# Geometry (computed, isolated molecules, Å, at the energy minimum)

42
C15H20N4O3
N -4.380 2.368 0.493
H 1.831 -2.680 1.809
H 3.078 -0.841 2.183
O 0.388 0.499 -2.283
C -2.099 2.420 -0.933
H -0.647 -2.942 1.279
H -0.285 1.423 0.726
C 1.959 -1.116 0.355
H 1.608 2.742 0.370
C 2.945 -0.319 1.233
H 1.064 -4.484 0.322
H 2.427 1.524 -0.604
C -4.323 1.749 -0.690
H 1.818 1.158 2.351
O -2.620 -1.223 -1.042
C 1.009 -3.448 -0.011
C -0.395 -2.904 0.217
H -3.139 1.251 -2.425
C 2.500 1.120 1.499
C 0.445 0.939 0.076
C 2.023 -2.594 0.735
H -1.138 -3.484 -0.330
H 3.921 -0.315 0.743
N -1.857 -0.978 -0.116
C -0.437 -1.460 -0.261
H -5.228 1.242 -0.992
C -0.764 2.474 -1.614
H -0.213 3.324 -1.210
N -3.311 2.995 0.947
H 3.037 -2.963 0.567
N -2.182 3.022 0.262
C 0.043 1.204 -1.359
C 0.534 -0.556 0.488
H -0.257 -1.428 -1.332
C 1.793 1.672 0.274
H 0.258 -0.602 1.545
O -2.179 -0.402 0.912
H -0.876 2.581 -2.690
H 2.248 -1.015 -0.696
H 1.229 -3.442 -1.082
C -3.186 1.754 -1.471
H 3.360 1.737 1.757

Structure: O=C(Cc1ccnnn1)[C@@H]1CCC[C@H]2CCC[C@@H]([N+](=O)[O-])[C@@H]21

24
C9H12N2O
C -0.419 1.444 0.250
H 2.906 -2.358 0.102
C 2.924 -0.610 -0.913
C -0.912 1.308 1.541
C -0.093 0.594 -2.104
H -2.237 0.875 3.715
H -2.510 -1.654 1.179
H 3.833 -0.244 -0.460
H 0.169 2.318 -0.004
H 1.734 -2.215 -1.069
C -1.670 0.191 1.891
H -0.809 0.257 -2.852
H -0.705 2.068 2.284
O 1.054 -0.239 -2.285
H 2.409 1.273 -1.749
H -1.631 -1.397 -1.106
H 0.175 1.633 -2.320
N -2.119 0.017 3.202
C -1.425 -0.634 -0.365
C 2.164 0.227 -1.619
C -1.922 -0.783 0.920
C -0.666 0.480 -0.723
H -2.930 -0.573 3.287
N 2.679 -1.980 -0.803

Structure: N/C=C\OCc1ccc(N)cc1